# Conformers (computed, isolated molecules, atoms numbered as in the SMILES, hydrogens last, ±0.4 kJ/mol)

## N#CCC(=O)C(=O)c1ccncc1

conformer: shape | relative energy (kJ/mol)
- 1: C2-C3-C4-O5 123°; C3-C4-C6-O7 -35°; C4-C6-C8-C9 -12° | 0.0
- 2: C2-C3-C4-O5 126°; C3-C4-C6-O7 -33°; C4-C6-C8-C9 -10° | 0.0
- 3: C2-C3-C4-O5 5°; C3-C4-C6-O7 -23°; C4-C6-C8-C9 170° | 0.1

## CSc1ccc(OC(F)(F)F)c(CCOB(O)O)n1

- 1: C1-S2-C3-C4 178°; C5-C6-O7-C8 -39°; C6-O7-C8-F9 -165°; C6-C12-C13-C14 -101°; C12-C13-C14-O15 63° | 0.0
- 2: C1-S2-C3-C4 -180°; C5-C6-O7-C8 16°; C6-O7-C8-F9 173°; C6-C12-C13-C14 178°; C12-C13-C14-O15 -176° | 6.4
- 3: C1-S2-C3-C4 -176°; C5-C6-O7-C8 -40°; C6-O7-C8-F9 -165°; C6-C12-C13-C14 -148°; C12-C13-C14-O15 72°; hydrogen bond O17-H···N19 1.95 Å | 7.3
- 4: C1-S2-C3-C4 -176°; C5-C6-O7-C8 -86°; C6-O7-C8-F9 63°; C6-C12-C13-C14 145°; C12-C13-C14-O15 -62° | 11.6
- 5: C1-S2-C3-C4 178°; C5-C6-O7-C8 -1°; C6-O7-C8-F9 61°; C6-C12-C13-C14 89°; C12-C13-C14-O15 66° | 15.5

## COc1cc(NC(C)=O)nc(C(F)F)c1C

- 1: C1-O2-C3-C4 0°; C4-C5-N6-C7 0°; C5-N6-C7-C8 177°; N10-C11-C12-F13 -121° | 0.0
- 2: C1-O2-C3-C4 0°; C4-C5-N6-C7 -2°; C5-N6-C7-C8 -177°; N10-C11-C12-F13 5° | 11.2
- 3: C1-O2-C3-C4 0°; C4-C5-N6-C7 180°; C5-N6-C7-C8 -1°; N10-C11-C12-F13 121° | 20.5
- 4: C1-O2-C3-C4 -88°; C4-C5-N6-C7 1°; C5-N6-C7-C8 -178°; N10-C11-C12-F13 127° | 22.7

## C#CCC(=C)/C=C\CC#N

- 1: C2-C3-C4-C5 0°; C3-C4-C6-C7 -135°; C6-C7-C8-C9 -103° | 0.0
- 2: C2-C3-C4-C5 -118°; C3-C4-C6-C7 -133°; C6-C7-C8-C9 -103° | 0.9
- 3: C2-C3-C4-C5 -1°; C3-C4-C6-C7 -134°; C6-C7-C8-C9 138° | 1.0
- 4: C2-C3-C4-C5 -115°; C3-C4-C6-C7 -105°; C6-C7-C8-C9 123° | 2.0
- 5: C2-C3-C4-C5 -121°; C3-C4-C6-C7 133°; C6-C7-C8-C9 -136° | 2.9